Isomers (computed, isolated molecules, 298.15 K)

**C7H10N2O3 (±2 kJ/mol)**

{"isomer": "NC[C@H](Nc1ccco1)C(=O)O", "enthalpy_above_the_lowest_of_these_kj_per_mol": 0.0}
{"isomer": "CC(=O)NN1C[C@H](C=O)CC1=O", "enthalpy_above_the_lowest_of_these_kj_per_mol": 4.4}

**C14H23ClF2N2OS (±1.3 kJ/mol)**

{"isomer": "C[C@H]1N[C@H](Cl)[C@@H](C(F)F)C[C@@](C#N)([C@@H](CO)C(C)(C)C)S1", "enthalpy_above_the_lowest_of_these_kj_per_mol": 0.0}
{"isomer": "C[C@H]1N[C@H](Cl)[C@@H](C(F)F)C[C@](C#N)([C@@H](CO)C(C)(C)C)S1", "enthalpy_above_the_lowest_of_these_kj_per_mol": 12.3}
{"isomer": "C[C@H]1N[C@H](Cl)[C@@H](C(F)F)C[C@](C#N)([C@H](CO)C(C)(C)C)S1", "enthalpy_above_the_lowest_of_these_kj_per_mol": 14.1}
{"isomer": "C[C@H]1N[C@H](Cl)[C@H](C(F)F)C[C@@](C#N)([C@@H](CO)C(C)(C)C)S1", "enthalpy_above_the_lowest_of_these_kj_per_mol": 18.7}

**C11H11FO (±1 kJ/mol)**

{"isomer": "C=C[C@H](O/C=C\\F)c1ccccc1", "enthalpy_above_the_lowest_of_these_kj_per_mol": 0.0}
{"isomer": "C=C[C@H](O/C=C/F)c1ccccc1", "enthalpy_above_the_lowest_of_these_kj_per_mol": 3.4}

**C14H16O (±1 kJ/mol)**

{"isomer": "O=C(/C=C/CC1CC1)Cc1ccccc1", "enthalpy_above_the_lowest_of_these_kj_per_mol": 0.0}
{"isomer": "O=C(/C=C\\CC1CC1)Cc1ccccc1", "enthalpy_above_the_lowest_of_these_kj_per_mol": 7.9}

**C12H21N3O5 (±1.3 kJ/mol)**

{"isomer": "NN[C@]12[C@H](C[C@H](CCO)OC[C@@H]1C(N)=O)C[C@H]2C(=O)O", "enthalpy_above_the_lowest_of_these_kj_per_mol": 0.0}
{"isomer": "NN[C@]12[C@H](C[C@@H](CCO)OC[C@H]1C(N)=O)C[C@H]2C(=O)O", "enthalpy_above_the_lowest_of_these_kj_per_mol": 2.1}
{"isomer": "NN[C@]12[C@H](C[C@H](CCO)OC[C@@H]1C(N)=O)C[C@@H]2C(=O)O", "enthalpy_above_the_lowest_of_these_kj_per_mol": 11.8}
{"isomer": "NN[C@]12[C@H](C[C@H](CCO)OC[C@H]1C(N)=O)C[C@H]2C(=O)O", "enthalpy_above_the_lowest_of_these_kj_per_mol": 13.0}

**C17H22N2O3S2 (±1.4 kJ/mol)**

{"isomer": "CC(=O)[C@H]1CC[C@](OCc2cccc3c2NCCC3)(/C(S)=N/O)S1", "enthalpy_above_the_lowest_of_these_kj_per_mol": 0.0}
{"isomer": "CC(=O)[C@H]1CC[C@@](OCc2cccc3c2NCCC3)(/C(S)=N/O)S1", "enthalpy_above_the_lowest_of_these_kj_per_mol": 15.9}
{"isomer": "CC(=O)[C@H]1CC[C@](OCc2cccc3c2NCCC3)(/C(S)=N\\O)S1", "enthalpy_above_the_lowest_of_these_kj_per_mol": 38.3}
{"isomer": "CC(=O)[C@H]1CC[C@@](OCc2cccc3c2NCCC3)(/C(S)=N\\O)S1", "enthalpy_above_the_lowest_of_these_kj_per_mol": 41.8}

**C13H15ClN2O5 (±1.3 kJ/mol)**

{"isomer": "CCOc1cc(C(=O)OC/C=N/O)cc(Cl)c1C/C=N/O", "enthalpy_above_the_lowest_of_these_kj_per_mol": 0.0}
{"isomer": "CCOc1cc(C(=O)OC/C=N\\O)cc(Cl)c1C/C=N/O", "enthalpy_above_the_lowest_of_these_kj_per_mol": 0.8}
{"isomer": "CCOc1cc(C(=O)OC/C=N\\O)cc(Cl)c1C/C=N\\O", "enthalpy_above_the_lowest_of_these_kj_per_mol": 1.7}
{"isomer": "CCOc1cc(C(=O)OC/C=N/O)cc(Cl)c1C/C=N\\O", "enthalpy_above_the_lowest_of_these_kj_per_mol": 4.0}

**C12H14O2S (±1 kJ/mol)**

{"isomer": "C=C(S)CO/C=C\\c1ccc(OC)cc1", "enthalpy_above_the_lowest_of_these_kj_per_mol": 0.0}
{"isomer": "C=C(S)CO/C=C/c1ccc(OC)cc1", "enthalpy_above_the_lowest_of_these_kj_per_mol": 4.1}